Calculated positions (bohr) and forces (hartree/bohr, ±0.00018), distorted molecules. Atoms in the order of the SMILES, hydrogens last

NC[C@@H](CO)COC(F)(F)F:

Energy above the relaxed shape: 0.0115 hartree

atom x y z Fx Fy Fz
N1 -3.419 1.669 1.671 0.0009 -0.0001 -0.0006
C2 -2.538 -0.870 0.955 0.0023 -0.0037 0.0085
C3 -0.505 -0.738 -1.088 -0.0090 -0.0015 0.0192
C4 -1.674 0.365 -3.412 0.0737 -0.0056 -0.0734
O5 -2.183 2.934 -3.381 -0.0136 0.0061 0.0162
C6 1.772 0.798 -0.257 0.0006 0.0012 -0.0014
O7 2.620 0.063 2.237 -0.0012 0.0001 -0.0004
C8 4.600 -1.491 2.305 0.0009 -0.0004 -0.0006
F9 5.022 -2.139 4.678 0.0000 0.0000 0.0002
F10 6.706 -0.428 1.390 -0.0004 -0.0003 0.0001
F11 4.235 -3.609 0.957 -0.0002 0.0003 0.0002
H12 -2.129 2.506 2.811 -0.0002 -0.0001 -0.0001
H13 -5.023 1.536 2.699 -0.0002 0.0000 -0.0002
H14 -4.152 -1.893 0.186 0.0005 -0.0001 -0.0001
H15 -1.828 -1.947 2.567 -0.0010 0.0000 0.0013
H16 0.104 -2.674 -1.468 -0.0014 0.0013 -0.0025
H17 -0.107 0.205 -5.041 -0.0301 -0.0007 0.0307
H18 -3.159 -0.786 -4.152 -0.0189 -0.0072 0.0023
H19 -3.109 3.112 -1.810 -0.0026 0.0106 0.0008
H20 3.320 0.615 -1.600 -0.0003 0.0001 -0.0002
H21 1.298 2.787 -0.104 0.0001 0.0000 0.0000

CN(C)[SiH2]OCC(=O)O:

Energy above the relaxed shape: 0.0162 hartree

atom x y z Fx Fy Fz
C1 2.498 1.399 -2.392 0.0469 0.0183 0.0305
N2 1.098 2.555 -0.360 0.0125 -0.0165 0.0419
C3 -0.863 4.228 -1.149 -0.0451 -0.0216 0.0069
Si4 1.179 1.313 2.686 -0.0394 0.0147 -0.0129
O5 -0.979 -0.997 3.349 0.0162 0.0686 0.0139
C6 -0.845 -3.306 2.380 0.0063 -0.0446 -0.0152
C7 -2.060 -3.569 -0.209 -0.0131 0.0055 -0.0011
O8 -2.893 -1.844 -1.477 0.0111 -0.0245 0.0097
O9 -2.181 -6.072 -0.860 -0.0042 0.0224 -0.0116
H10 1.345 0.325 -3.537 -0.0262 -0.0258 -0.0290
H11 3.427 2.886 -3.497 -0.0020 -0.0026 -0.0029
H12 4.080 0.184 -1.629 -0.0184 0.0112 -0.0066
H13 -2.359 3.158 -2.260 0.0143 0.0119 0.0104
H14 -1.882 5.082 0.504 0.0130 -0.0056 -0.0147
H15 -0.121 5.645 -2.343 0.0078 0.0209 -0.0123
H16 3.671 0.302 3.010 0.0129 -0.0088 0.0026
H17 0.445 3.378 4.525 0.0040 -0.0123 -0.0098
H18 1.116 -3.961 2.156 -0.0003 -0.0040 -0.0004
H19 -1.774 -4.637 3.669 0.0007 -0.0021 -0.0055
H20 -2.978 -6.036 -2.519 0.0031 -0.0051 0.0059